## Computed conformers (isolated molecules, atoms numbered as in the SMILES, hydrogens last, ±0.4 kJ/mol)

### COC(=O)[C@]12C[C@H](CSc3ccccc3)CC[C@H]1N2

{"conformer": "1", "shape": "C1-O2-C3-O4 0°; O2-C3-C5-C6 19°; C6-C7-C8-S9 174°; C7-C8-S9-C10 -62°; C8-S9-C10-C11 -67°; hydrogen bond N19-H···O4 2.28 Å", "energy_above_the_lowest_kj_per_mol": 0.0}
{"conformer": "2", "shape": "C1-O2-C3-O4 0°; O2-C3-C5-C6 15°; C6-C7-C8-S9 172°; C7-C8-S9-C10 -62°; C8-S9-C10-C11 -56°; hydrogen bond N19-H···O4 2.29 Å", "energy_above_the_lowest_kj_per_mol": 0.3}
{"conformer": "3", "shape": "C1-O2-C3-O4 0°; O2-C3-C5-C6 26°; C6-C7-C8-S9 69°; C7-C8-S9-C10 65°; C8-S9-C10-C11 -125°; hydrogen bond N19-H···O4 2.27 Å", "energy_above_the_lowest_kj_per_mol": 1.5}
{"conformer": "4", "shape": "C1-O2-C3-O4 0°; O2-C3-C5-C6 17°; C6-C7-C8-S9 63°; C7-C8-S9-C10 -84°; C8-S9-C10-C11 -51°; hydrogen bond N19-H···O4 2.29 Å", "energy_above_the_lowest_kj_per_mol": 2.8}
{"conformer": "5", "shape": "C1-O2-C3-O4 -1°; O2-C3-C5-C6 18°; C6-C7-C8-S9 -65°; C7-C8-S9-C10 -178°; C8-S9-C10-C11 177°; hydrogen bond N19-H···O4 2.28 Å", "energy_above_the_lowest_kj_per_mol": 4.8}

### COC(=O)[C@]12C[C@H](CSc3ccccc3)CC[C@@H]1N2

{"conformer": "1", "shape": "C1-O2-C3-O4 0°; O2-C3-C5-C6 173°; C6-C7-C8-S9 171°; C7-C8-S9-C10 -59°; C8-S9-C10-C11 121°", "energy_above_the_lowest_kj_per_mol": 0.0}
{"conformer": "2", "shape": "C1-O2-C3-O4 0°; O2-C3-C5-C6 172°; C6-C7-C8-S9 171°; C7-C8-S9-C10 86°; C8-S9-C10-C11 48°", "energy_above_the_lowest_kj_per_mol": 1.8}
{"conformer": "3", "shape": "C1-O2-C3-O4 -1°; O2-C3-C5-C6 177°; C6-C7-C8-S9 68°; C7-C8-S9-C10 -84°; C8-S9-C10-C11 -55°", "energy_above_the_lowest_kj_per_mol": 2.8}
{"conformer": "4", "shape": "C1-O2-C3-O4 0°; O2-C3-C5-C6 173°; C6-C7-C8-S9 171°; C7-C8-S9-C10 -177°; C8-S9-C10-C11 176°", "energy_above_the_lowest_kj_per_mol": 3.0}
{"conformer": "5", "shape": "C1-O2-C3-O4 0°; O2-C3-C5-C6 -15°; C6-C7-C8-S9 65°; C7-C8-S9-C10 -178°; C8-S9-C10-C11 179°", "energy_above_the_lowest_kj_per_mol": 5.7}

### COC(=O)[C@]12C[C@@H](CSc3ccccc3)CC[C@@H]1N2

{"conformer": "1", "shape": "C1-O2-C3-O4 -3°; O2-C3-C5-C6 -14°; C6-C7-C8-S9 -164°; C7-C8-S9-C10 57°; C8-S9-C10-C11 60°; C3 on C5 axial; N19 on C5 equatorial; C8 on C7 equatorial; N19 on C18 equatorial; hydrogen bond N19-H···O4 2.13 Å", "energy_above_the_lowest_kj_per_mol": 0.0}
{"conformer": "2", "shape": "C1-O2-C3-O4 1°; O2-C3-C5-C6 172°; C6-C7-C8-S9 -63°; C7-C8-S9-C10 -69°; C8-S9-C10-C11 -88°; C3 on C5 axial; N19 on C5 equatorial; C8 on C7 equatorial; N19 on C18 equatorial", "energy_above_the_lowest_kj_per_mol": 6.2}
{"conformer": "3", "shape": "C1-O2-C3-O4 0°; O2-C3-C5-C6 -13°; C6-C7-C8-S9 -166°; C7-C8-S9-C10 -86°; C8-S9-C10-C11 -52°; C3 on C5 axial; N19 on C5 equatorial; C8 on C7 equatorial; N19 on C18 equatorial; hydrogen bond N19-H···O4 2.12 Å", "energy_above_the_lowest_kj_per_mol": 7.0}
{"conformer": "4", "shape": "C1-O2-C3-O4 1°; O2-C3-C5-C6 175°; C6-C7-C8-S9 64°; C7-C8-S9-C10 92°; C8-S9-C10-C11 -133°; C3 on C5 axial; N19 on C5 equatorial; C8 on C7 equatorial; N19 on C18 equatorial", "energy_above_the_lowest_kj_per_mol": 10.8}
{"conformer": "5", "shape": "C1-O2-C3-O4 -1°; O2-C3-C5-C6 -8°; C6-C7-C8-S9 -60°; C7-C8-S9-C10 -63°; C8-S9-C10-C11 -68°; hydrogen bond N19-H···O4 2.15 Å", "energy_above_the_lowest_kj_per_mol": 12.5}

### COc1c(O)c(O)nc(F)c1C(N)=O

{"conformer": "1", "shape": "C1-O2-C3-C4 -146°; C3-C4-O5-H18 -1°; C4-C6-O7-H19 -1°; C9-C11-C12-N13 45°; C11-C12-N13-H20 -18°", "energy_above_the_lowest_kj_per_mol": 0.0}
{"conformer": "2", "shape": "C1-O2-C3-C4 -75°; C3-C4-O5-H18 -178°; C4-C6-O7-H19 -179°; C9-C11-C12-N13 -50°; C11-C12-N13-H20 171°", "energy_above_the_lowest_kj_per_mol": 2.3}
{"conformer": "3", "shape": "C1-O2-C3-C4 43°; C3-C4-O5-H18 179°; C4-C6-O7-H19 178°; C9-C11-C12-N13 141°; C11-C12-N13-H20 172°", "energy_above_the_lowest_kj_per_mol": 5.5}
{"conformer": "4", "shape": "C1-O2-C3-C4 -57°; C3-C4-O5-H18 -178°; C4-C6-O7-H19 -178°; C9-C11-C12-N13 -142°; C11-C12-N13-H20 -172°", "energy_above_the_lowest_kj_per_mol": 5.7}
{"conformer": "5", "shape": "C1-O2-C3-C4 -109°; C3-C4-O5-H18 -6°; C4-C6-O7-H19 180°; C9-C11-C12-N13 -137°; C11-C12-N13-H20 -9°", "energy_above_the_lowest_kj_per_mol": 9.9}